## Bond lengths and angles, calculated (isolated molecules, atoms numbered as in the SMILES, hydrogens last)

### O=C1NC(=O)[C@@H](C2CC2)[C@@H]1Cc1ccccc1

bond     length (Å)
O1=C2    1.206
C2-N3    1.383
N3-C4    1.387
C4=O5    1.204
C4-C6    1.524
C6-C7    1.507
C7-C8    1.498
C8-C9    1.505
C6-C10   1.536
C10-C11  1.535
C11-C12  1.504
C12:C13  1.396
C13:C14  1.389
C14:C15  1.393
C15:C16  1.389
C16:C17  1.393
C10-C2   1.519
C17:C12  1.393
C9-C7    1.504
N3-H18   1.008
C6-H19   1.092
C7-H20   1.084
C8-H21   1.080
C8-H22   1.079
C9-H23   1.081
C9-H24   1.079
C10-H25  1.091
C11-H26  1.090
C11-H27  1.092
C13-H28  1.083
C14-H29  1.081
C15-H30  1.081
C16-H31  1.081
C17-H32  1.083

angle      value (degrees)
O1-C2-N3   125.1
O1-C2-C10  127.3
N3-C2-C10  107.6
C2-N3-C4   114.6
N3-C4-O5   124.7
N3-C4-C6   107.5
O5-C4-C6   127.8
C4-C6-C7   110.7
C4-C6-C10  104.8
C7-C6-C10  113.9
C6-C7-C8   119.7
C6-C7-C9   119.0
C8-C7-C9   60.2
C7-C8-C9   60.1

### COc1cc(Sc2cncc(C(F)F)n2)cnn1

bond     length (Å)
C1-O2    1.431
O2-C3    1.338
C3:C4    1.410
C4:C5    1.365
C5-S6    1.764
S6-C7    1.766
C7:C8    1.404
C8:N9    1.324
N9:C10   1.340
C10:C11  1.385
C11-C12  1.503
C12-F13  1.358
C12-F14  1.355
C11:N15  1.336
C5:C16   1.410
C16:N17  1.315
N17:N18  1.347
N18:C3   1.316
N15:C7   1.322
C1-H19   1.084
C1-H20   1.087
C1-H21   1.087
C4-H22   1.080
C8-H23   1.083
C10-H24  1.080
C12-H25  1.088
C16-H26  1.081

angle      value (degrees)
C1-O2-C3   116.1
O2-C3-C4   116.3
O2-C3-N18  119.5
C4-C3-N18  124.2
C3-C4-C5   116.0
C4-C5-S6   120.9
C4-C5-C16  117.7
S6-C5-C16  121.3
C5-S6-C7   100.6
S6-C7-C8   117.9
S6-C7-N15  120.5
C8-C7-N15  121.6
C7-C8-N9   121.7
C8-N9-C10  116.8

### CP(C)[C@@](N)(O)Cc1ccco1

bond     length (Å)
C1-P2    1.837
P2-C3    1.837
P2-C4    1.882
C4-N5    1.435
C4-O6    1.433
C4-C7    1.535
C7-C8    1.484
C8:C9    1.356
C9:C10   1.433
C10:C11  1.352
C11:O12  1.364
O12:C8   1.368
C1-H13   1.090
C1-H14   1.089
C1-H15   1.090
C3-H16   1.090
C3-H17   1.090
C3-H18   1.089
N5-H19   1.012
N5-H20   1.015
O6-H21   0.964
C7-H22   1.094
C7-H23   1.089
C9-H24   1.076
C10-H25  1.075
C11-H26  1.074

angle      value (degrees)
C1-P2-C3   99.3
C1-P2-C4   100.4
C3-P2-C4   99.1
P2-C4-N5   113.1
P2-C4-O6   106.6
P2-C4-C7   110.7
N5-C4-O6   108.6
N5-C4-C7   107.6
O6-C4-C7   110.3
C4-C7-C8   114.2
C7-C8-C9   133.3
C7-C8-O12  116.9
C9-C8-O12  109.8
C8-C9-C10  106.6

### CN(c1nnc[nH]1)c1ncnn1[C@@](C)(C(N)=O)C(F)F

bond     length (Å)
C1-N2    1.460
N2-C3    1.380
C3:N4    1.309
N4:N5    1.388
N5:C6    1.297
C6:N7    1.373
N2-C8    1.403
C8:N9    1.317
N9:C10   1.355
C10:N11  1.317
N11:N12  1.358
N12-C13  1.466
C13-C14  1.521
C13-C15  1.545
C15-N16  1.344
C15=O17  1.215
C13-C18  1.539
C18-F19  1.348
C18-F20  1.364
N7:C3    1.359
N12:C8   1.349
C1-H21   1.085
C1-H22   1.092
C1-H23   1.089
C6-H24   1.075
N7-H25   1.003
C10-H26  1.075
C14-H27  1.085
C14-H28  1.087
C14-H29  1.087
N16-H30  1.004
N16-H31  1.015
C18-H32  1.084

angle      value (degrees)
C1-N2-C3   117.1
C1-N2-C8   114.6
C3-N2-C8   114.6
N2-C3-N4   125.6
N2-C3-N7   123.9
N4-C3-N7   110.5
C3-N4-N5   107.3
N4-N5-C6   107.2
N5-C6-N7   110.7
C6-N7-C3   104.5
N2-C8-N9   123.6
N2-C8-N12  125.4
N9-C8-N12  111.0
C8-N9-C10  102.5